Conformers, computed (gas phase, atoms numbered as in the SMILES, hydrogens last, machine-learned potential, ±0.004 eV):

**COC(=O)/C=C/[C@H](C=O)CC(=O)O**

| conformer | shape | relative energy (eV) |
| --- | --- | --- |
| 1 | C1-O2-C3-O4 0°; O2-C3-C5-C6 179°; C5-C6-C7-C8 -107°; C6-C7-C8-O9 -111°; C6-C7-C10-C11 -174° | 0.000 |
| 2 | C1-O2-C3-O4 0°; O2-C3-C5-C6 180°; C5-C6-C7-C8 -120°; C6-C7-C8-O9 -127°; C6-C7-C10-C11 -75° | 0.020 |
| 3 | C1-O2-C3-O4 0°; O2-C3-C5-C6 -2°; C5-C6-C7-C8 -109°; C6-C7-C8-O9 -108°; C6-C7-C10-C11 -175° | 0.024 |
| 4 | C1-O2-C3-O4 0°; O2-C3-C5-C6 -179°; C5-C6-C7-C8 -110°; C6-C7-C8-O9 -156°; C6-C7-C10-C11 64° | 0.044 |
| 5 | C1-O2-C3-O4 0°; O2-C3-C5-C6 -2°; C5-C6-C7-C8 -111°; C6-C7-C8-O9 -145°; C6-C7-C10-C11 64° | 0.056 |

**COC(=O)/C=C\[C@H](C=O)CC(=O)O**

| conformer | shape | relative energy (eV) |
| --- | --- | --- |
| 1 | C1-O2-C3-O4 -1°; O2-C3-C5-C6 -167°; C5-C6-C7-C8 -83°; C6-C7-C8-O9 -126°; C6-C7-C10-C11 -68° | 0.000 |
| 2 | C1-O2-C3-O4 0°; O2-C3-C5-C6 173°; C5-C6-C7-C8 -153°; C6-C7-C8-O9 -156°; C6-C7-C10-C11 61° | 0.000 |
| 3 | C1-O2-C3-O4 0°; O2-C3-C5-C6 171°; C5-C6-C7-C8 -154°; C6-C7-C8-O9 -56°; C6-C7-C10-C11 179° | 0.021 |
| 4 | C1-O2-C3-O4 0°; O2-C3-C5-C6 -170°; C5-C6-C7-C8 -81°; C6-C7-C8-O9 -121°; C6-C7-C10-C11 47°; hydrogen bond O13-H···O9 1.84 Å | 0.046 |
| 5 | C1-O2-C3-O4 0°; O2-C3-C5-C6 171°; C5-C6-C7-C8 -160°; C6-C7-C8-O9 4°; C6-C7-C10-C11 -155°; hydrogen bond O13-H···O4 1.85 Å | 0.066 |

**COC(=O)[C@H]1CO[C@H](CCC[C@H]2CCOCN2)N1**

| conformer | shape | relative energy (eV) |
| --- | --- | --- |
| 1 | C1-O2-C3-O4 0°; O2-C3-C5-C6 89°; O7-C8-C9-C10 176°; C8-C9-C10-C11 -172°; C9-C10-C11-C12 -55°; C11 on C12 equatorial | 0.000 |
| 2 | C1-O2-C3-O4 1°; O2-C3-C5-C6 83°; O7-C8-C9-C10 -174°; C8-C9-C10-C11 -55°; C9-C10-C11-C12 -178°; C11 on C12 equatorial | 0.012 |
| 3 | C1-O2-C3-O4 0°; O2-C3-C5-C6 83°; O7-C8-C9-C10 -70°; C8-C9-C10-C11 68°; C9-C10-C11-C12 68°; C11 on C12 equatorial | 0.045 |
| 4 | C1-O2-C3-O4 2°; O2-C3-C5-C6 -69°; O7-C8-C9-C10 174°; C8-C9-C10-C11 174°; C9-C10-C11-C12 58°; C11 on C12 equatorial | 0.060 |